Relaxed molecules: calculated positions (Å); atoms in the order of the SMILES, hydrogens last

## CCCOC(=O)CS(C)(=O)=O

atom x y z
C1 -0.269 -1.274 -2.511
C2 -1.482 -0.683 -1.807
C3 -1.802 -1.382 -0.503
O4 -0.677 -1.320 0.405
C5 -0.549 -0.190 1.092
O6 -1.331 0.729 1.081
C7 0.733 -0.178 1.883
S8 1.932 0.903 1.113
C9 1.286 2.519 1.388
O10 3.149 0.763 1.852
O11 1.904 0.638 -0.296
H12 0.629 -1.143 -1.910
H13 -0.104 -0.783 -3.468
H14 -0.408 -2.339 -2.698
H15 -2.369 -0.765 -2.439
H16 -1.330 0.379 -1.611
H17 -2.668 -0.944 -0.012
H18 -1.959 -2.447 -0.652
H19 0.561 0.179 2.895
H20 1.215 -1.153 1.896
H21 0.286 2.578 0.970
H22 1.283 2.719 2.456
H23 1.968 3.194 0.877

Bonds of each atom but hydrogen, with their lengths:
C1: C2 1.522, H12 1.088, H13 1.088, H14 1.090
C2: C1 1.522, C3 1.514, H15 1.092, H16 1.091
C3: C2 1.514, O4 1.447, H17 1.088, H18 1.087
O4: C3 1.447, C5 1.329
C5: O4 1.329, O6 1.207, C7 1.506
O6: C5 1.207
C7: C5 1.506, S8 1.789, H19 1.087, H20 1.088
S8: C7 1.789, C9 1.762, O10 1.431, O11 1.434
C9: S8 1.762, H21 1.085, H22 1.087, H23 1.087
O10: S8 1.431
O11: S8 1.434

Double bonds: C5=O6, S8=O10, S8=O11

## CC(=O)CCC(=O)CC(F)(F)F

atom x y z
C1 2.562 0.644 -2.247
C2 1.496 0.073 -1.354
O3 1.723 -0.824 -0.571
C4 0.115 0.686 -1.458
C5 -0.827 0.077 -0.440
C6 -0.355 0.378 0.967
O7 0.220 1.407 1.235
C8 -0.607 -0.657 2.052
C9 -2.065 -0.957 2.278
F10 -2.632 -1.569 1.229
F11 -2.768 0.160 2.504
F12 -2.231 -1.755 3.335
H13 2.212 0.707 -3.276
H14 2.786 1.660 -1.918
H15 3.460 0.039 -2.190
H16 0.207 1.763 -1.310
H17 -0.254 0.538 -2.475
H18 -1.831 0.496 -0.543
H19 -0.908 -0.998 -0.580
H20 -0.112 -1.587 1.775
H21 -0.192 -0.283 2.984

Bonds of each atom but hydrogen, with their lengths:
C1: C2 1.503, H13 1.089, H14 1.091, H15 1.084
C2: C1 1.503, O3 1.212, C4 1.515
O3: C2 1.212
C4: C2 1.515, C5 1.515, H16 1.091, H17 1.092
C5: C4 1.515, C6 1.514, H18 1.093, H19 1.087
C6: C5 1.514, O7 1.209, C8 1.521
O7: C6 1.209
C8: C6 1.521, C9 1.506, H20 1.089, H21 1.087
C9: C8 1.506, F10 1.340, F11 1.339, F12 1.335
F10: C9 1.340
F11: C9 1.339
F12: C9 1.335

Double bonds: C2=O3, C6=O7